**Dissociation curves of [SiH3][SiH2]CS and N, Si···N (calculated, gas phase, molecules kept rigid in the shapes that they have in contact, zero with the same shapes far apart, ±0.004 eV)**

| distance (Å) | energy (eV) |
| --- | --- |
| 2.84 | -0.138 |
| 3.04 | -0.193 |
| 3.24 | -0.206 |
| 3.44 | -0.198 |
| 3.64 | -0.180 |
| 3.94 | -0.149 |
| 4.24 | -0.119 |
| 4.74 | -0.081 |
| 5.24 | -0.054 |
| 6.24 | -0.025 |
| 7.24 | -0.013 |
| 9.24 | -0.004 |